Bond strengths, calculated (gas phase, 298.15 K, some bonds left out, from a machine-learned potential, ±0.03 eV):

COC(Cc1ccco1)=NCc1ccccc1

| bond | radicals formed | bond dissociation enthalpy (eV) |
| --- | --- | --- |
| C-O | [CH3] (methyl radical) + [O]C(Cc1ccco1)=NCc1ccccc1 | 3.149 |
| C-O | C[O] (methoxy radical) + [C](Cc1ccco1)=NCc1ccccc1 | 4.233 |
| C-C | CO[C]=NCc1ccccc1 + [CH2]c1ccco1 | 3.427 |
| C-C | [CH2]C(=NCc1ccccc1)OC + [c]1ccco1 | 4.585 |
| C-N | COC(=[N])Cc1ccco1 + [CH2]c1ccccc1 (benzyl radical) | 2.991 |
| C-C | [CH2]N=C(Cc1ccco1)OC + [c]1ccccc1 (phenyl radical) | 4.001 |
| C-H | [CH2]OC(Cc1ccco1)=NCc1ccccc1 + [H] (hydrogen atom) | 4.293 |
| C-H | COC([CH]c1ccco1)=NCc1ccccc1 + [H] (hydrogen atom) | 3.628 |
| C-H | COC(Cc1[c]cco1)=NCc1ccccc1 + [H] (hydrogen atom) | 5.197 |
| C-H | COC(Cc1c[c]co1)=NCc1ccccc1 + [H] (hydrogen atom) | 5.204 |
| C-H | COC(Cc1cc[c]o1)=NCc1ccccc1 + [H] (hydrogen atom) | 5.199 |
| C-H | COC(Cc1ccco1)=N[CH]c1ccccc1 + [H] (hydrogen atom) | 3.413 |
| C-H | COC(Cc1ccco1)=NCc1[c]cccc1 + [H] (hydrogen atom) | 4.867 |
| C-H | COC(Cc1ccco1)=NCc1c[c]ccc1 + [H] (hydrogen atom) | 4.865 |
| C-H | COC(Cc1ccco1)=NCc1cc[c]cc1 + [H] (hydrogen atom) | 4.892 |

COC(Cc1ccco1)=NCc1ccco1

| bond | radicals formed | bond dissociation enthalpy (eV) |
| --- | --- | --- |
| C-O | [CH3] (methyl radical) + [O]C(Cc1ccco1)=NCc1ccco1 | 3.207 |
| C-O | C[O] (methoxy radical) + [C](Cc1ccco1)=NCc1ccco1 | 4.259 |
| C-C | CO[C]=NCc1ccco1 + [CH2]c1ccco1 | 3.437 |
| C-C | [CH2]C(=NCc1ccco1)OC + [c]1ccco1 | 4.572 |
| C-N | COC(=[N])Cc1ccco1 + [CH2]c1ccco1 | 2.834 |
| C-C | [CH2]N=C(Cc1ccco1)OC + [c]1ccco1 | 4.384 |
| C-H | COC([CH]c1ccco1)=NCc1ccco1 + [H] (hydrogen atom) | 3.501 |
| C-H | COC(Cc1[c]cco1)=NCc1ccco1 + [H] (hydrogen atom) | 5.205 |
| C-H | COC(Cc1c[c]co1)=NCc1ccco1 + [H] (hydrogen atom) | 5.201 |
| C-H | COC(Cc1cc[c]o1)=NCc1ccco1 + [H] (hydrogen atom) | 5.198 |
| C-H | COC(Cc1ccco1)=N[CH]c1ccco1 + [H] (hydrogen atom) | 3.350 |
| C-H | COC(Cc1ccco1)=NCc1[c]cco1 + [H] (hydrogen atom) | 5.230 |
| C-H | COC(Cc1ccco1)=NCc1c[c]co1 + [H] (hydrogen atom) | 5.184 |
| C-H | COC(Cc1ccco1)=NCc1cc[c]o1 + [H] (hydrogen atom) | 5.190 |

COC(Cc1ccncc1)=NCCl

| bond | radicals formed | bond dissociation enthalpy (eV) |
| --- | --- | --- |
| C-O | [CH3] (methyl radical) + [O]C(Cc1ccncc1)=NCCl | 3.296 |
| C-O | C[O] (methoxy radical) + ClCN=[C]Cc1ccncc1 | 4.299 |
| C-C | CO[C]=NCCl + [CH2]c1ccncc1 | 3.644 |
| C-C | [CH2]C(=NCCl)OC + [c]1ccncc1 | 4.165 |
| C-N | COC(=[N])Cc1ccncc1 + [CH2]Cl | 3.452 |
| C-Cl | [CH2]N=C(Cc1ccncc1)OC + [Cl] (chlorine atom) | 3.221 |
| C-H | [CH2]OC(Cc1ccncc1)=NCCl + [H] (hydrogen atom) | 4.323 |
| C-H | COC([CH]c1ccncc1)=NCCl + [H] (hydrogen atom) | 3.757 |
| C-H | COC(Cc1[c]cncc1)=NCCl + [H] (hydrogen atom) | 4.933 |
| C-H | COC(Cc1c[c]ncc1)=NCCl + [H] (hydrogen atom) | 4.655 |
| C-H | COC(Cc1ccncc1)=N[CH]Cl + [H] (hydrogen atom) | 3.813 |